# Electron affinities of radicals (computed, isolated molecules, 298.15 K, machine-learned potential, ±0.5 kcal/mol)

radical	anion	electron affinity (kcal/mol)
[CH2]C(=O)NC=CC[SiH3]	[CH2-]C(=O)NC=CC[SiH3]	44.6
CC(=O)[N]C=CC[SiH3]	CC(=O)[N-]C=CC[SiH3]	56.3
CC#CC([O])CC(=O)CS(C)=O	CC#CC([O-])CC(=O)CS(C)=O	70.2
CC#CC(O)[CH]C(=O)CS(C)=O	CC#CC(O)[CH-]C(=O)CS(C)=O	63.7
CC#CC(O)CC(=O)[CH]S(C)=O	CC#CC(O)CC(=O)[CH-]S(C)=O	63.2
[CH2]S(=O)CC(=O)CC(O)C#CC	[CH2-]S(=O)CC(=O)CC(O)C#CC	54.2